A distorted molecule: calculated positions (Å), displacements from the relaxed shape (Å), forces (kcal/mol/Å, ±0.2) and work on the way back, half of force times distance (kcal/mol); atoms in the order of the SMILES, hydrogens last

**O=P(O)(O)O[C@H](CO)Cc1ccccc1**

O1: at (1.291, 2.727, -2.172); moved by (-0.002, 0.124, 0.040); force (186.9, -19.9, -6.1); work (1.5)
P2: at (-0.066, 2.762, -2.285); moved by (0.088, -0.002, -0.096); force (-176.5, 88.9, 126.8); work (13.9)
O3: at (-0.638, 4.244, -1.903); moved by (-0.001, 0.012, 0.013); force (37.3, -17.0, -4.4); work (0.1)
O4: at (-0.933, 2.480, -3.436); moved by (0.009, 0.059, 0.077); force (-41.1, -111.6, -133.2); work (8.6)
O5: at (-0.833, 1.962, -1.119); moved by (0.025, 0.054, -0.067); force (29.6, -55.0, 15.4); work (1.6)
C6: at (-0.118, 0.763, -0.559); moved by (0.070, 0.017, -0.027); force (-185.4, -6.0, 28.7); work (6.9)
C7: at (-0.357, -0.464, -1.320); moved by (-0.051, -0.066, 0.203); force (92.0, 66.0, -113.9); work (16.1)
O8: at (0.176, -0.087, -2.805); moved by (0.008, -0.042, 0.012); force (-8.5, -0.5, 19.2); work (-0.1)
C9: at (-0.854, 0.451, 0.786); moved by (-0.017, 0.024, -0.020); force (97.0, 46.3, 43.2); work (0.7)
C10: at (-0.144, -0.787, 1.463); moved by (0.011, -0.073, -0.048); force (60.8, 149.0, 42.4); work (6.1)
C11: at (-0.699, -2.017, 1.518); moved by (0.040, -0.039, -0.046); force (-0.8, 59.6, -19.9); work (0.7)
C12: at (0.045, -2.921, 2.090); moved by (0.133, 0.118, -0.097); force (-18.2, -204.6, 91.5); work (17.7)
C13: at (1.255, -2.804, 2.878); moved by (0.094, 0.041, 0.113); force (-117.8, -10.5, -84.7); work (10.5)
C14: at (1.741, -1.578, 2.801); moved by (-0.010, 0.008, 0.079); force (-81.4, 72.2, -43.7); work (1.0)
C15: at (1.105, -0.443, 2.217); moved by (0.008, 0.086, 0.117); force (-37.7, -40.7, -61.4); work (5.5)
H16: at (-1.502, 4.465, -2.216); moved by (0.043, 0.073, -0.032); force (-13.7, -3.2, -7.2); work (0.3)
H17: at (-0.863, 1.425, -3.669); moved by (-0.067, -0.058, 0.042); force (-2.3, 74.7, 19.0); work (1.7)
H18: at (0.806, 1.021, -0.437); moved by (-0.059, 0.022, -0.047); force (127.4, 27.0, 17.4); work (3.9)
H19: at (-1.255, -0.637, -1.732); moved by (0.100, 0.028, -0.083); force (-86.8, -20.5, 3.8); work (4.8)
H20: at (0.269, -1.281, -1.211); moved by (0.039, -0.015, -0.075); force (15.3, -37.1, 31.6); work (0.6)
H21: at (1.014, 0.370, -2.679); moved by (-0.030, 0.019, 0.047); force (5.0, -2.8, -0.7); work (0.1)
H22: at (-1.837, 0.262, 0.644); moved by (0.053, 0.064, 0.005); force (-72.3, -17.8, -21.2); work (2.5)
H23: at (-0.858, 1.468, 1.397); moved by (-0.066, 0.138, -0.017); force (8.9, -53.0, -18.0); work (3.8)
H24: at (-1.681, -2.040, 1.189); moved by (0.032, 0.094, 0.072); force (-36.8, -25.4, -19.0); work (2.5)
H25: at (-0.668, -4.154, 2.191); moved by (-0.111, -0.142, -0.031); force (58.0, 82.1, -6.4); work (8.9)
H26: at (1.614, -3.652, 3.332); moved by (-0.054, 0.014, 0.082); force (27.3, -32.4, 21.2); work (0.1)
H27: at (2.633, -1.488, 3.103); moved by (-0.086, -0.062, -0.072); force (154.5, 31.3, 65.7); work (10.0)
H28: at (1.616, 0.567, 2.046); moved by (0.057, 0.118, -0.029); force (-20.4, -39.5, 13.7); work (3.1)

Sum of the work: 133.4 kcal/mol. Energy above the relaxed shape: 144.4 kcal/mol